# Geometry (calculated, isolated molecules, Å, at the energy minimum)

## C(=C/c1nncs1)/c1ccncn1, C8H6N4S

Rotational constants (GHz): 2.018, 0.425, 0.351

19
C(=C/c1nncs1)/c1ccncn1 C8H6N4S
C -0.6431 -0.1152 -1.4320
C 0.6359 -0.4198 -1.7244
C 1.8676 -0.5275 -0.9567
N 2.9421 -0.8608 -1.6449
N 4.0676 -0.9417 -0.8925
C 3.8235 -0.6654 0.3585
S 2.1979 -0.2862 0.7230
C -1.2599 0.2206 -0.1570
C -2.6255 0.5042 -0.0883
C -3.1516 0.8062 1.1553
N -2.4061 0.8345 2.2645
C -1.1162 0.5525 2.0901
N -0.5055 0.2492 0.9483
H -1.3280 -0.1231 -2.2703
H 0.8462 -0.6420 -2.7631
H 4.5973 -0.6763 1.1101
H -3.2459 0.4863 -0.9724
H -4.2026 1.0335 1.2762
H -0.4937 0.5710 2.9756

## C(=C\c1nncs1)/c1ccncn1, C8H6N4S

Rotational constants (GHz): 2.802, 0.281, 0.256

19
C(=C\c1nncs1)/c1ccncn1 C8H6N4S
C -0.1972 0.2652 0.2994
C -0.5022 0.1241 -0.9985
C -1.5799 0.8661 -1.6329
N -2.3401 1.7398 -1.0245
N -3.2732 2.2945 -1.8461
C -3.2003 1.8287 -3.0597
S -1.9713 0.6610 -3.3022
C 0.8887 -0.4789 0.9372
C 1.1655 -0.3116 2.2915
C 2.2091 -1.0527 2.8243
N 2.9337 -1.8987 2.0915
C 2.5846 -1.9832 0.8046
N 1.6105 -1.3271 0.1867
H -0.7648 0.9516 0.9143
H 0.0700 -0.5649 -1.6050
H -3.8603 2.1522 -3.8474
H 0.5885 0.3691 2.9001
H 2.4744 -0.9701 3.8702
H 3.1641 -2.6651 0.1965

## C=Cc1cccc2ccc(C(=O)OC)cc12, C14H12O2

Rotational constants (GHz): 0.915, 0.350, 0.255

28
C=Cc1cccc2ccc(C(=O)OC)cc12 C14H12O2
C -0.9408 -3.2605 -1.8669
C -0.7372 -2.4227 -0.8468
C 0.5804 -1.8877 -0.4669
C 1.7039 -2.6820 -0.5499
C 2.9753 -2.1981 -0.1836
C 3.1203 -0.9190 0.2853
C 1.9955 -0.0681 0.3966
C 2.1273 1.2601 0.8755
C 1.0422 2.0861 0.9679
C -0.2323 1.6163 0.5758
C -1.3769 2.5556 0.6908
O -1.2834 3.6909 1.0897
O -2.5401 2.0068 0.3053
C -3.6662 2.8829 0.4127
C -0.3908 0.3337 0.1062
C 0.7139 -0.5473 0.0142
H -1.9264 -3.6460 -2.0814
H -0.1317 -3.5660 -2.5165
H -1.5858 -2.1159 -0.2477
H 1.5999 -3.7063 -0.8803
H 3.8346 -2.8490 -0.2614
H 4.0914 -0.5433 0.5786
H 3.1085 1.6101 1.1675
H 1.1297 3.0988 1.3327
H -3.5314 3.7510 -0.2269
H -4.5203 2.2983 0.0919
H -3.7887 3.2137 1.4404
H -1.3711 0.0073 -0.2029

## C#C[C@@H]1CCC[C@@H]1N, C7H11N

Rotational constants (GHz): 3.666, 1.647, 1.351

19
C#C[C@@H]1CCC[C@@H]1N C7H11N
C 1.9894 -2.3560 -0.9328
C 1.1560 -1.7020 -0.3553
C 0.1606 -0.8746 0.3164
C -1.1480 -0.6890 -0.4774
C -1.7288 0.6556 0.0119
C -0.6824 1.2380 0.9801
C 0.6271 0.5638 0.5894
N 1.1209 1.1495 -0.6515
H 2.7130 -2.9460 -1.4376
H -0.0661 -1.3268 1.2850
H -1.8232 -1.5271 -0.3165
H -0.9180 -0.6435 -1.5386
H -1.8787 1.3238 -0.8322
H -2.6913 0.5290 0.5044
H -0.6134 2.3241 0.9248
H -0.9231 0.9745 2.0114
H 1.3596 0.5832 1.4032
H 1.9162 0.6251 -0.9944
H 1.4301 2.0986 -0.4903

## C#C[C@@H]1CCC[C@H]1N, C7H11N

Rotational constants (GHz): 3.060, 1.764, 1.192

19
C#C[C@@H]1CCC[C@H]1N C7H11N
C 2.1604 0.2407 2.3789
C 1.5443 0.0661 1.3564
C 0.7498 -0.1361 0.1532
C 0.7531 1.0387 -0.8300
C -0.4822 0.7894 -1.7233
C -1.3580 -0.2257 -0.9599
C -0.7554 -0.3164 0.4385
N -1.1685 -1.5074 1.1498
H 2.7178 0.4005 3.2680
H 1.0991 -1.0406 -0.3566
H 0.6384 1.9625 -0.2626
H 1.6823 1.1128 -1.3908
H -0.1871 0.3934 -2.6930
H -1.0164 1.7187 -1.9098
H -2.4102 0.0460 -0.9278
H -1.2940 -1.2124 -1.4243
H -1.0724 0.5479 1.0291
H -0.8753 -2.3350 0.6446
H -0.7257 -1.5432 2.0596

## O=C(/N=N/[C@@H]1NCN[C@@H]2CCNC[C@H]12)c1cn[nH]c1Cl, C11H16ClN7O

Rotational constants (GHz): 0.570, 0.165, 0.144

36
O=C(/N=N/[C@@H]1NCN[C@@H]2CCNC[C@H]12)c1cn[nH]c1Cl C11H16ClN7O
O 3.0132 -1.1650 -2.1070
C 2.6231 -1.2972 -0.9757
N 1.2590 -1.7053 -0.6904
N 0.4390 -0.8301 -1.0088
C -0.9687 -1.2792 -0.8291
N -1.6369 -1.1876 -2.0978
C -1.6802 0.1764 -2.6707
N -1.7894 1.1916 -1.6407
C -2.5404 0.6558 -0.5045
C -3.0450 1.7397 0.4414
C -1.9759 2.2364 1.3969
N -1.4471 1.0916 2.1314
C -0.7254 0.2171 1.2198
C -1.6984 -0.4091 0.2210
C 3.4275 -1.1590 0.2319
C 3.0562 -1.3944 1.5790
N 4.0439 -1.1374 2.4197
N 5.0602 -0.7314 1.6271
C 4.7411 -0.7304 0.3240
Cl 5.8547 -0.2533 -0.8555
H -0.9375 -2.3228 -0.5125
H -1.2451 -1.8441 -2.7588
H -2.5631 0.2195 -3.3101
H -0.8002 0.3984 -3.2755
H -0.8568 1.4490 -1.3399
H -3.4112 0.1602 -0.9358
H -3.4449 2.5600 -0.1544
H -3.8558 1.3217 1.0408
H -2.4061 2.9436 2.1046
H -1.1862 2.7638 0.8384
H -0.8184 1.4097 2.8562
H -0.2297 -0.5698 1.7916
H 0.0598 0.7666 0.6787
H -2.3692 -1.0614 0.7840
H 2.1119 -1.7529 1.9499
H 5.9420 -0.4705 2.0309